Relaxed molecules: calculated positions (Å); atoms in the order of the SMILES, hydrogens last

CC(=O)CCOC(=O)/C=C/Br

Angles: C1–C2–O3 122°, C1–C2–C4 117°, O3–C2–C4 121°, C2–C4–C5 112°, C4–C5–O6 111°, C5–O6–C7 116°, O6–C7–O8 124°, O6–C7–C9 111°, O8–C7–C9 126°, C7–C9–C10 118°, C9–C10–Br11 123°

20
CC(=O)CCOC(=O)/C=C/Br
C -3.64 0.37 0.24
C -2.36 1.13 -0.01
O -2.32 2.34 0.01
C -1.13 0.31 -0.29
C 0.10 1.17 -0.42
O 1.24 0.38 -0.81
C 1.83 -0.32 0.17
O 1.45 -0.32 1.32
C 3.00 -1.06 -0.35
C 3.71 -1.79 0.50
Br 5.22 -2.77 -0.02
H -4.46 1.06 0.40
H -3.86 -0.28 -0.60
H -3.52 -0.27 1.12
H -1.29 -0.26 -1.21
H -1.00 -0.42 0.51
H -0.01 1.91 -1.21
H 0.32 1.68 0.52
H 3.23 -0.98 -1.40
H 3.47 -1.86 1.55

C#CCC(=O)/C=C\OC

Angles: C1–C2–C3 179°, C2–C3–C4 112°, C3–C4–O5 119°, C3–C4–C6 120°, O5–C4–C6 120°, C4–C6–C7 127°, C6–C7–O8 125°, C7–O8–C9 115°

17
C#CCC(=O)/C=C\OC
C 0.72 -1.49 -2.03
C 0.02 -1.58 -1.05
C -0.80 -1.71 0.15
C 0.00 -1.42 1.42
O 0.15 -2.30 2.24
C 0.59 -0.09 1.64
C 0.35 1.03 0.95
O -0.55 1.14 -0.04
C -0.32 2.22 -0.93
H 1.33 -1.43 -2.89
H -1.64 -1.02 0.09
H -1.17 -2.73 0.24
H 1.27 -0.03 2.48
H 0.88 1.95 1.20
H -1.21 2.31 -1.55
H -0.16 3.15 -0.38
H 0.55 2.01 -1.56